Conformers, computed (isolated molecules, atoms numbered as in the SMILES, hydrogens last, ±0.4 kJ/mol)

O=C(/C=C\Oc1ccccc1)CC1CCC1:

conformer: shape | energy above the lowest (kJ/mol)
- 1: O1-C2-C3-C4 -178°; C3-C4-O5-C6 -163°; C4-O5-C6-C7 -145°; O1-C2-C12-C13 1°; C2-C12-C13-C14 73° | 0.0
- 2: O1-C2-C3-C4 -176°; C3-C4-O5-C6 -156°; C4-O5-C6-C7 -150°; O1-C2-C12-C13 -84°; C2-C12-C13-C14 -69° | 2.3
- 3: O1-C2-C3-C4 -177°; C3-C4-O5-C6 -156°; C4-O5-C6-C7 -150°; O1-C2-C12-C13 -103°; C2-C12-C13-C14 169° | 2.5
- 4: O1-C2-C3-C4 179°; C3-C4-O5-C6 161°; C4-O5-C6-C7 -34°; O1-C2-C12-C13 3°; C2-C12-C13-C14 173° | 2.7
- 5: O1-C2-C3-C4 -178°; C3-C4-O5-C6 161°; C4-O5-C6-C7 -36°; O1-C2-C12-C13 -98°; C2-C12-C13-C14 72° | 2.8

O[C@H](S)/C=C\c1ccc(C(F)(F)F)cc1:

- 1: H16-O1-C2-S3 -47°; O1-C2-S3-H18 -69°; O1-C2-C4-C5 -135°; C4-C5-C6-C7 -41°; C8-C9-C10-F11 -106° | 0.0
- 2: H16-O1-C2-S3 52°; O1-C2-S3-H18 57°; O1-C2-C4-C5 -132°; C4-C5-C6-C7 143°; C8-C9-C10-F11 14° | 0.8
- 3: H16-O1-C2-S3 57°; O1-C2-S3-H18 59°; O1-C2-C4-C5 -93°; C4-C5-C6-C7 38°; C8-C9-C10-F11 173° | 1.9
- 4: H16-O1-C2-S3 64°; O1-C2-S3-H18 62°; O1-C2-C4-C5 30°; C4-C5-C6-C7 -130°; C8-C9-C10-F11 -13° | 7.4
- 5: H16-O1-C2-S3 58°; O1-C2-S3-H18 63°; O1-C2-C4-C5 19°; C4-C5-C6-C7 -75°; C8-C9-C10-F11 32° | 13.5

CS[C@H]1C[C@H](C(C)=O)CO1:

- 1: C1-S2-C3-C4 180°; C4-C5-C6-C7 169° | 0.0
- 2: C1-S2-C3-C4 -176°; C4-C5-C6-C7 164° | 0.2
- 3: C1-S2-C3-C4 -173°; C4-C5-C6-C7 63° | 1.4
- 4: C1-S2-C3-C4 -179°; C4-C5-C6-C7 -58° | 3.3
- 5: C1-S2-C3-C4 177°; C4-C5-C6-C7 91° | 9.9